# Tautomeric equilibria, calculated (gas phase, 298.15 K, ±0.02 eV)

tautomer A: tautomer B; ΔH (A to B) (eV); ΔG (A to B) (eV); B at equilibrium (%)
COCCC(N=O)[Si](C)(C)C: COCCC(=NO)[Si](C)(C)C; -0.650; -0.636; >99
FC(F)(F)ON=Cc1ccnc(CCn2cncn2)c1: FC(F)(F)ON=CC1=CC(=CCn2cncn2)NC=C1; 0.719; 0.726; <1
CC(=O)NCN(C)C(=O)CC=O: C=C(O)NCN(C)C(O)=CC=O; 1.222; 1.280; <1
CC(=O)NCN(C)C(=O)CC=O: CC(=O)NCN(C)C(=O)C=CO; -0.176; -0.150; >99
CC(=O)NCN(C)C(=O)CC=O: C=C(O)NCN(C)C(=O)C=CO; 1.049; 1.087; <1
CC(=O)NCN(C)C(=O)CC=O: C=C(O)NCN(C)C(=O)CC=O; 1.148; 1.188; <1
CC(=O)c1nccc(Cl)n1: C=C(O)c1nccc(Cl)n1; 0.144; 0.181; <1
CC(=O)c1c[nH]c2cc(Br)ccc12: CC(O)=C1C=Nc2cc(Br)ccc21; 0.689; 0.693; <1
CC(=O)c1c[nH]c2cc(Br)ccc12: C=C(O)C1C=Nc2cc(Br)ccc21; 1.192; 1.210; <1
CC(=O)c1c[nH]c2cc(Br)ccc12: C=C(O)c1c[nH]c2cc(Br)ccc12; 0.596; 0.620; <1
C#Cc1cscc1OC(C)=O: C#Cc1cscc1OC(=C)O; 1.087; 1.108; <1